**Calculated conformers of NC(=O)[C@@H]1O[C@H](O)[C@@H](C(F)F)[C@@]1(Cl)C(=O)NC[C@H](O)C(F)(F)F (gas phase, atoms numbered as in the SMILES, hydrogens last, ±0.4 kJ/mol)**

conformer: shape | energy above the lowest (kJ/mol)
1: H24-N1-C2-O3 179°; N1-C2-C4-O5 4°; O5-C6-O7-H28 -70°; C6-C8-C9-F10 62°; C8-C12-C14-O15 -27°; hydrogen bond N16-H···O3 1.77 Å; hydrogen bond O19-H···O15 1.84 Å | 0.00
2: H24-N1-C2-O3 -178°; N1-C2-C4-O5 6°; O5-C6-O7-H28 78°; C6-C8-C9-F10 59°; C8-C12-C14-O15 -29°; hydrogen bond N16-H···O3 1.78 Å; hydrogen bond O19-H···O15 1.92 Å | 7.66
3: H24-N1-C2-O3 -177°; N1-C2-C4-O5 7°; O5-C6-O7-H28 76°; C6-C8-C9-F10 -57°; C8-C12-C14-O15 -29°; hydrogen bond N16-H···O3 1.80 Å | 13.20
4: H24-N1-C2-O3 -177°; N1-C2-C4-O5 7°; O5-C6-O7-H28 77°; C6-C8-C9-F10 60°; C8-C12-C14-O15 -29°; hydrogen bond N16-H···O3 1.79 Å | 17.00
5: H24-N1-C2-O3 179°; N1-C2-C4-O5 5°; O5-C6-O7-H28 -68°; C6-C8-C9-F10 56°; C8-C12-C14-O15 -45°; hydrogen bond N16-H···O3 1.85 Å | 30.51